## Geometry and vibrations (computed, isolated molecules, Å, at the energy minimum)

### COC(=O)[C@H]1O[C@]1(SC)[N+](=O)[O-], C5H7NO5S

19
COC(=O)[C@H]1O[C@]1(SC)[N+](=O)[O-]
C 1.6253 -0.8636 -2.6514
C 0.2019 2.1612 1.1119
O -0.1540 -1.8022 0.9880
O -1.4474 0.5576 3.1681
H 2.0182 0.1350 -2.4812
H -1.9121 -1.2440 -0.0682
N -1.5080 -0.3766 2.3913
H 0.9772 -0.8544 -3.5230
C -0.4070 -0.4831 1.3406
C -0.8626 -1.0024 0.0451
S 0.9819 0.5865 1.5310
O 0.8934 -1.3009 -1.4956
H -0.2936 2.0909 0.1464
H 1.0164 2.8783 1.0458
C -0.1505 -0.5459 -1.1943
H -0.4894 2.4605 1.8926
O -2.3790 -1.2231 2.3459
H 2.4283 -1.5800 -2.7706
O -0.5390 0.4064 -1.8223

Vibrational wavenumbers, cm⁻¹: 48, 50, 83, 104, 122, 147, 165, 190, 198, 216, 275, 308, 360, 402, 478, 498, 529, 639, 726, 739, 769, 817, 880, 912, 964, 991, 996, 1034, 1063, 1132, 1185, 1222, 1281, 1332, 1360, 1372, 1443, 1476, 1487, 1498, 1500, 1505, 1628, 1792, 3057, 3071, 3152, 3157, 3170, 3176, 3192
Zero-point energy: 346.3 kJ/mol
Entropy at 298.15 K (vibrations below 60 cm^-1 counted as 60): 472.2 J/(mol K)
Rotational constants (GHz): 1.390, 0.607, 0.515

### O=S(=O)(N[C@H]1CC[C@H]2CO[C@@H]2N1)C1CCCC1, C11H20N2O3S

37
O=S(=O)(N[C@H]1CC[C@H]2CO[C@@H]2N1)C1CCCC1
H -0.4307 1.7797 -1.2932
H -3.6895 -0.3841 0.9812
S 1.8550 0.1747 -0.7268
H -3.1035 -2.3290 -2.0415
C -3.0102 -0.3306 -1.1388
N 0.5366 -0.6754 -1.2189
C -1.9616 0.5807 -0.5718
H 3.8396 1.1853 3.2633
H -3.4114 0.1877 -2.0111
O 1.9621 1.3606 -1.5251
H -1.3933 0.0787 0.2274
C 1.2668 -0.5050 1.8812
H -1.9121 -0.7857 -3.5042
H 2.3693 2.6008 1.4701
C -1.3698 -1.1703 -2.6397
H 0.3908 -0.3180 2.5038
O -2.9750 1.3805 0.0654
C 2.5318 -0.5030 2.7392
H -0.7633 -2.0059 -2.9935
H -4.8690 0.4344 -0.0946
O 2.9375 -0.7596 -0.6516
C -2.3989 -1.6353 -1.5844
C 1.4458 0.6881 0.9214
H -1.9068 -2.1465 -0.7552
N -1.1105 1.0949 -1.6033
H 0.8268 -1.6116 -1.4674
C -0.4136 -0.0519 -2.1809
C 2.8341 0.9839 2.8992
H 1.1021 -1.4424 1.3539
C -3.8238 0.1835 0.0577
H 2.3958 -1.0228 3.6857
H 0.1398 0.3191 -3.0418
H 0.5296 1.2684 0.8169
C 2.6057 1.5405 1.4912
H 3.3429 -0.9874 2.1939
H 3.5039 1.3917 0.8913
H 2.1270 1.4315 3.6009

Vibrational wavenumbers, cm⁻¹: 30, 43, 50, 64, 115, 122, 184, 203, 231, 246, 273, 289, 310, 350, 361, 391, 402, 426, 478, 507, 525, 572, 591, 613, 637, 655, 716, 752, 824, 838, 841, 854, 885, 888, 916, 925, 929, 934, 944, 952, 964, 986, 1004, 1038, 1054, 1055, 1079, 1106, 1113, 1132, 1150, 1163, 1170, 1177, 1199, 1202, 1208, 1234, 1241, 1266, 1274, 1295, 1300, 1303, 1317, 1329, 1336, 1348, 1356, 1356, 1364, 1368, 1376, 1392, 1415, 1440, 1466, 1478, 1491, 1494, 1494, 1498, 1505, 1518, 1524, 2937, 3040, 3043, 3046, 3050, 3054, 3058, 3066, 3067, 3088, 3089, 3094, 3106, 3109, 3112, 3120, 3132, 3138, 3516, 3563
Zero-point energy: 842.6 kJ/mol
Entropy at 298.15 K (vibrations below 60 cm^-1 counted as 60): 523.9 J/(mol K)
Rotational constants (GHz): 0.727, 0.294, 0.254